Relaxed molecules, calculated positions (Å). Atoms in no particular order

atom x y z
C1 1.46 -0.55 -0.99
O2 1.32 -1.44 1.69
H3 2.55 -0.53 -0.98
Si4 -1.75 0.19 2.43
H5 1.19 0.99 -2.49
C6 0.85 -0.34 1.52
H7 -2.06 -1.24 2.58
C8 0.97 0.32 0.14
H9 1.16 -1.58 -0.80
O10 -1.26 -0.55 -1.46
O11 -1.07 0.25 -3.55
H12 0.44 0.10 3.55
C13 0.93 -0.06 -2.32
H14 -2.24 0.68 1.14
H15 1.34 -0.63 -3.15
H16 -2.03 0.16 -3.48
C17 0.12 0.44 2.56
H18 0.31 1.50 2.44
C19 -0.57 -0.16 -2.37
O20 0.73 1.50 0.01
H21 -2.38 0.95 3.53

SMILES: O=C(O)CCC(=O)C(=O)C[SiH3]

---

atom x y z
H1 0.56 -1.03 1.09
H2 -2.44 0.35 -2.15
O3 1.20 -1.36 2.88
N4 0.68 0.80 2.74
Si5 -0.30 -0.16 -1.06
H6 1.84 0.69 -1.94
C7 0.23 0.91 1.39
O8 1.45 -0.05 4.59
N9 1.14 -0.28 3.44
H10 0.70 2.00 -1.64
C11 -0.09 -1.93 -1.61
C12 -2.07 0.38 -1.13
H13 -2.70 -0.28 -0.53
O14 -0.12 2.02 1.05
N15 0.24 -0.19 0.63
C16 0.80 0.99 -2.02
H17 0.95 -2.25 -1.52
H18 -0.38 -2.04 -2.65
H19 -0.71 -2.60 -1.01
H20 0.67 1.64 3.29
H21 -2.17 1.39 -0.75
H22 0.53 0.99 -3.08

SMILES: C[Si](C)(C)NC(=O)N[N+](=O)[O-]

---

atom x y z
C1 0.38 -0.39 0.20
H2 -0.64 1.34 0.74
H3 -0.97 0.71 -0.98
Br4 0.77 -1.73 -1.07
H5 0.91 -0.53 1.13
C6 -0.46 0.60 -0.03

SMILES: C=CBr

---

atom x y z
H1 1.08 -2.67 2.71
C2 1.36 -3.01 1.72
C3 -0.67 0.69 -0.63
S4 1.17 -1.68 0.53
Br5 -0.99 -0.65 2.42
H6 1.90 2.35 -2.10
C7 0.49 0.91 -1.37
C8 1.00 2.19 -1.52
H9 -2.30 -0.68 -0.33
H10 -1.33 3.90 0.24
H11 1.00 0.06 -1.83
C12 -1.32 1.78 -0.06
C13 -0.82 3.06 -0.21
H14 -1.07 -2.49 0.76
H15 2.41 -3.28 1.69
C16 -1.22 -0.71 -0.46
H17 -2.23 1.62 0.51
H18 0.74 4.27 -1.06
C19 0.35 3.27 -0.94
O20 1.35 -2.30 -0.81
C21 -0.64 -1.49 0.71
H22 -1.01 -1.30 -1.35
H23 0.75 -3.85 1.39

SMILES: C[S@@](=O)[C@@H](Br)Cc1ccccc1